Proton affinities, computed (isolated molecules, 298.15 K, ±0.4 kcal/mol)

CC(=N)CCC#N

ion formed	atom	proton affinity (kcal/mol)
CC(=[NH2+])CCC#N	N	218.7
CC(=N)CCC#[NH+]	N	193.4

C=CC(S)SC=CSC

ion formed	atom	proton affinity (kcal/mol)
C=CC(S)[SH+]C=CSC	S	204.3
C=CC(S)SC=C[SH+]C	S	203.4
C=CC([SH2+])SC=CSC	S	194.7

Cc1ccncc1

ion formed	atom	proton affinity (kcal/mol)
Cc1cc[nH+]cc1	N	226.5

CP(C)(=O)CO

ion formed	atom	proton affinity (kcal/mol)
CP(C)(=[OH+])CO	O	218.7

Sc1ccncc1S

ion formed	atom	proton affinity (kcal/mol)
Sc1cc[nH+]cc1S	N	223.3
Sc1ccncc1[SH2+]	S	184.0
Sc1cnccc1[SH2+]	S	181.5

C=CCOC=CP(C)C

ion formed	atom	proton affinity (kcal/mol)
C=CCOC=C[PH+](C)C	P	235.2
C=CC[OH+]C=CP(C)C	O	189.4

3-difluoromethylpyridine (FC(F)c1cccnc1)

ion formed	atom	proton affinity (kcal/mol)
FC(F)c1ccc[nH+]c1	N	217.2

O=NCCOC(F)(F)F

ion formed	atom	proton affinity (kcal/mol)
O=NCC[OH+]C(F)(F)F	O	169.2

CCC(C)P(C)C

ion formed	atom	proton affinity (kcal/mol)
CCC(C)[PH+](C)C	P	232.8

CSCC(=O)F

ion formed	atom	proton affinity (kcal/mol)
C[SH+]CC(=O)F	S	189.4
CSCC(=[OH+])F	O	179.4